## Conformers (calculated, isolated molecules, atoms numbered as in the SMILES, hydrogens last, ±0.4 kJ/mol)

### Fc1ccc([C@H]2C[C@@H]3CCC[C@H]2C3)cc1

| conformer | shape | energy above the lowest (kJ/mol) |
| --- | --- | --- |
| 1 | C4-C5-C6-C7 -95°; C7 on C8 axial; C6 on C12 axial | 0.00 |
| 2 | C4-C5-C6-C7 -56° | 21.39 |
| 3 | C4-C5-C6-C7 16° | 26.99 |

### C=C(C)C[SiH2]C(=C)C

| conformer | shape | energy above the lowest (kJ/mol) |
| --- | --- | --- |
| 1 | C1-C2-C4-Si5 -103°; C2-C4-Si5-C6 58°; C4-Si5-C6-C7 -121° | 0.00 |
| 2 | C1-C2-C4-Si5 94°; C2-C4-Si5-C6 61°; C4-Si5-C6-C7 -118° | 0.07 |
| 3 | C1-C2-C4-Si5 -93°; C2-C4-Si5-C6 -174°; C4-Si5-C6-C7 122° | 1.67 |
| 4 | C1-C2-C4-Si5 3°; C2-C4-Si5-C6 61°; C4-Si5-C6-C7 -137° | 5.95 |